Conformers of CCc1nc(C(=O)O)c[nH]1, calculated (isolated molecules, atoms numbered as in the SMILES, hydrogens last, ±0.4 kJ/mol)

conformer: shape | ΔE (kJ/mol)
1: C1-C2-C3-N4 -87°; N4-C5-C6-O7 -180°; C5-C6-O8-H16 0°; hydrogen bond O8-H···N4 2.09 Å | 0.00
2: C1-C2-C3-N4 -87°; N4-C5-C6-O7 -179°; C5-C6-O8-H16 -180° | 9.25
3: C1-C2-C3-N4 -88°; N4-C5-C6-O7 1°; C5-C6-O8-H16 -180° | 11.72

18
CCc1nc(C(=O)O)c[nH]1 conformer 1, 0.00 kJ/mol
C 0.86 -2.50 0.58
C -0.46 -1.76 0.71
C -0.43 -0.41 0.06
N -0.02 0.70 0.62
C -0.11 1.67 -0.36
C 0.26 3.07 -0.08
O 0.20 3.95 -0.89
O 0.67 3.27 1.18
C -0.57 1.13 -1.52
N -0.77 -0.20 -1.24
H 1.12 -2.65 -0.47
H 1.66 -1.93 1.04
H 0.81 -3.47 1.06
H -0.71 -1.61 1.76
H -1.27 -2.35 0.27
H 0.63 2.41 1.63
H -0.77 1.57 -2.48
H -1.11 -0.89 -1.88

18
CCc1nc(C(=O)O)c[nH]1 conformer 2, 9.25 kJ/mol
C -0.98 0.53 -2.58
C 0.36 0.76 -1.89
C 0.41 0.14 -0.54
N 0.02 0.70 0.58
C 0.19 -0.27 1.55
C -0.11 -0.08 2.97
O 0.06 -0.94 3.81
O -0.61 1.13 3.26
C 0.69 -1.42 1.01
N 0.83 -1.15 -0.32
H -1.18 -0.53 -2.71
H -0.99 1.01 -3.56
H -1.78 0.95 -1.98
H 1.18 0.36 -2.50
H 0.54 1.83 -1.76
H -0.76 1.13 4.21
H 0.96 -2.36 1.46
H 1.18 -1.78 -1.02

18
CCc1nc(C(=O)O)c[nH]1 conformer 3, 11.72 kJ/mol
C 0.34 -2.63 -1.12
C 0.66 -2.01 0.24
C 0.20 -0.60 0.34
N 0.88 0.46 -0.02
C 0.04 1.53 0.20
C 0.44 2.91 -0.07
O 1.50 3.27 -0.52
O -0.55 3.78 0.25
C -1.16 1.10 0.70
N -1.05 -0.26 0.78
H -0.74 -2.63 -1.31
H 0.70 -3.65 -1.18
H 0.82 -2.05 -1.91
H 0.20 -2.60 1.04
H 1.73 -2.02 0.41
H -0.20 4.65 0.04
H -2.05 1.64 1.00
H -1.76 -0.89 1.12